Computed positions (Å) and forces (eV/Å, ±0.009), a distorted molecule. Atoms in the order of the SMILES, hydrogens last

# COCCOCC1CCC1

Energy above the relaxed shape: 1.781 eV

Positions:
C1 -0.572 -4.957 -0.451
O2 0.401 -3.863 -0.261
C3 -0.350 -2.641 -0.438
C4 0.739 -1.453 -0.062
O5 0.024 -0.280 -0.273
C6 0.900 0.804 -0.071
C7 0.165 2.060 -0.346
C8 0.798 3.429 0.095
C9 -0.573 3.973 0.591
C10 -1.007 2.481 0.646
H11 -1.382 -4.846 0.229
H12 0.045 -5.843 -0.257
H13 -0.931 -4.847 -1.372
H14 -1.209 -2.522 0.342
H15 -0.697 -2.534 -1.357
H16 1.165 -1.614 0.903
H17 1.454 -1.627 -0.787
H18 1.275 0.721 1.010
H19 1.763 0.731 -0.664
H20 -0.266 2.119 -1.257
H21 1.511 3.285 0.910
H22 1.311 4.017 -0.765
H23 -1.029 4.400 -0.205
H24 -0.537 4.525 1.507
H25 -0.738 2.068 1.637
H26 -2.033 2.187 0.479

Forces:
C1 3.698 0.583 3.348
O2 -2.286 0.155 -0.213
C3 3.098 0.940 7.228
C4 -4.114 -2.824 -1.230
O5 0.566 0.318 0.148
C6 -0.808 0.034 2.299
C7 -0.386 1.908 4.283
C8 1.097 0.678 -1.988
C9 2.030 -3.084 0.989
C10 0.926 -0.745 1.347
H11 -0.540 -0.089 0.896
H12 -0.720 0.000 -0.332
H13 -1.363 -0.223 -3.967
H14 1.279 -0.502 -1.321
H15 -1.458 0.535 -4.264
H16 -0.053 0.164 0.932
H17 1.971 0.151 -1.510
H18 -0.483 0.570 -1.117
H19 1.296 -0.264 -1.198
H20 -0.719 -0.024 -3.311
H21 -0.065 0.016 -0.090
H22 -0.699 -0.850 1.554
H23 -1.549 1.880 -2.000
H24 -0.345 0.446 0.249
H25 -0.136 0.182 -0.294
H26 -0.234 0.048 -0.439